Geometry, calculated (gas phase, Å, at the energy minimum)

25
C8H10FN3O3
H -1.943 -2.917 2.489
C -2.008 -2.338 1.571
N 0.001 0.555 0.673
H -1.848 0.347 2.895
C 1.219 2.424 -0.204
H 0.515 2.217 1.500
F -0.398 -1.363 -2.811
N -1.102 -1.210 1.672
O 0.839 1.045 -2.852
H -0.130 -0.022 3.089
N -0.766 -1.288 -0.615
H 2.376 -0.289 -3.268
H 2.390 1.271 -4.125
C 0.434 0.504 -1.681
O 1.034 2.895 1.031
H -1.726 -2.962 0.731
C -0.252 -0.724 -1.664
H 2.860 1.212 -2.413
C 2.208 0.785 -3.172
O 1.877 2.994 -1.028
C -1.108 -0.457 2.910
C 0.530 1.099 -0.435
H -3.043 -2.012 1.432
H -1.346 -1.140 3.721
C -0.613 -0.625 0.553
SMILES: COc1c(F)nc(N(C)C)nc1C(=O)O